**Calculated effects of one substituent (gas phase, 298.15 K, from a machine-learned potential, ±3 kJ/mol)**

**Bond dissociation enthalpy**

| substituent | molecule | product | bond dissociation enthalpy (kJ/mol) |
| --- | --- | --- | --- |
| H | CNS(=O)(=O)c1cccc(-c2ccccc2)c1 | CNS(=O)(=O)c1[c]ccc(-c2ccccc2)c1 + [H] | 480 |
| amino | NCNS(=O)(=O)c1cccc(-c2ccccc2)c1 | NCNS(=O)(=O)c1[c]ccc(-c2ccccc2)c1 + [H] | 480 |
| mercapto | O=S(=O)(NCS)c1cccc(-c2ccccc2)c1 | O=S(=O)(NCS)c1[c]ccc(-c2ccccc2)c1 + [H] | 480 |
| methyl | CCNS(=O)(=O)c1cccc(-c2ccccc2)c1 | CCNS(=O)(=O)c1[c]ccc(-c2ccccc2)c1 + [H] | 480 |
| chloro | O=S(=O)(NCCl)c1cccc(-c2ccccc2)c1 | O=S(=O)(NCCl)c1[c]ccc(-c2ccccc2)c1 + [H] | 480 |
| fluoro | O=S(=O)(NCF)c1cccc(-c2ccccc2)c1 | O=S(=O)(NCF)c1[c]ccc(-c2ccccc2)c1 + [H] | 481 |
| hydroxy | O=S(=O)(NCO)c1cccc(-c2ccccc2)c1 | O=S(=O)(NCO)c1[c]ccc(-c2ccccc2)c1 + [H] | 481 |
| bromo | O=S(=O)(NCBr)c1cccc(-c2ccccc2)c1 | O=S(=O)(NCBr)c1[c]ccc(-c2ccccc2)c1 + [H] | 482 |

| substituent | molecule | product | bond dissociation enthalpy (kJ/mol) |
| --- | --- | --- | --- |
| vinyl | C#Cc1cccc(OCC=C)c1 | C#Cc1cccc(O[CH]C=C)c1 + [H] | 343 |
| phenyl | C#Cc1cccc(OCc2ccccc2)c1 | C#Cc1cccc(O[CH]c2ccccc2)c1 + [H] | 356 |
| formyl | C#Cc1cccc(OCC=O)c1 | C#Cc1cccc(O[CH]C=O)c1 + [H] | 356 |
| ethynyl | C#CCOc1cccc(C#C)c1 | C#C[CH]Oc1cccc(C#C)c1 + [H] | 362 |
| acetyl | C#Cc1cccc(OCC(C)=O)c1 | C#Cc1cccc(O[CH]C(C)=O)c1 + [H] | 363 |
| cyano | C#Cc1cccc(OCC#N)c1 | C#Cc1cccc(O[CH]C#N)c1 + [H] | 371 |
| carboxy | C#Cc1cccc(OCC(=O)O)c1 | C#Cc1cccc(O[CH]C(=O)O)c1 + [H] | 374 |
| methoxycarbonyl | C#Cc1cccc(OCC(=O)OC)c1 | C#Cc1cccc(O[CH]C(=O)OC)c1 + [H] | 376 |
| carbamoyl | C#Cc1cccc(OCC(N)=O)c1 | C#Cc1cccc(O[CH]C(N)=O)c1 + [H] | 381 |
| methylthio | C#Cc1cccc(OCSC)c1 | C#Cc1cccc(O[CH]SC)c1 + [H] | 390 |
| mercapto | C#Cc1cccc(OCS)c1 | C#Cc1cccc(O[CH]S)c1 + [H] | 393 |
| dimethylamino | C#Cc1cccc(OCN(C)C)c1 | C#Cc1cccc(O[CH]N(C)C)c1 + [H] | 394 |
| nitro | C#Cc1cccc(OC[N+](=O)[O-])c1 | C#Cc1cccc(O[CH][N+](=O)[O-])c1 + [H] | 396 |
| cyclopropyl | C#Cc1cccc(OCC2CC2)c1 | C#Cc1cccc(O[CH]C2CC2)c1 + [H] | 397 |
| amino | C#Cc1cccc(OCN)c1 | C#Cc1cccc(O[CH]N)c1 + [H] | 400 |
| acetamido | C#Cc1cccc(OCNC(C)=O)c1 | C#Cc1cccc(O[CH]NC(C)=O)c1 + [H] | 400 |
| methyl | C#Cc1cccc(OCC)c1 | C#Cc1cccc(O[CH]C)c1 + [H] | 403 |
| ethyl | C#Cc1cccc(OCCC)c1 | C#Cc1cccc(O[CH]CC)c1 + [H] | 405 |
| methylsulfonyl | C#Cc1cccc(OCS(C)(=O)=O)c1 | C#Cc1cccc(O[CH]S(C)(=O)=O)c1 + [H] | 405 |
| hydroxy | C#Cc1cccc(OCO)c1 | C#Cc1cccc(O[CH]O)c1 + [H] | 405 |
| benzyl | C#Cc1cccc(OCCc2ccccc2)c1 | C#Cc1cccc(O[CH]Cc2ccccc2)c1 + [H] | 405 |
| isopropyl | C#Cc1cccc(OCC(C)C)c1 | C#Cc1cccc(O[CH]C(C)C)c1 + [H] | 405 |
| chloro | C#Cc1cccc(OCCl)c1 | C#Cc1cccc(O[CH]Cl)c1 + [H] | 405 |
| aminomethyl | C#Cc1cccc(OCCN)c1 | C#Cc1cccc(O[CH]CN)c1 + [H] | 405 |
| tert-butyl | C#Cc1cccc(OCC(C)(C)C)c1 | C#Cc1cccc(O[CH]C(C)(C)C)c1 + [H] | 407 |
| bromo | C#Cc1cccc(OCBr)c1 | C#Cc1cccc(O[CH]Br)c1 + [H] | 407 |
| hydroxymethyl | C#Cc1cccc(OCCO)c1 | C#Cc1cccc(O[CH]CO)c1 + [H] | 408 |
| trifluoromethyl | C#Cc1cccc(OCC(F)(F)F)c1 | C#Cc1cccc(O[CH]C(F)(F)F)c1 + [H] | 408 |
| methoxy | C#Cc1cccc(OCOC)c1 | C#Cc1cccc(O[CH]OC)c1 + [H] | 409 |
| H | C#Cc1cccc(OC)c1 | C#Cc1cccc(O[CH2])c1 + [H] | 409 |
| acetoxy | C#Cc1cccc(OCOC(C)=O)c1 | C#Cc1cccc(O[CH]OC(C)=O)c1 + [H] | 416 |
| fluoro | C#Cc1cccc(OCF)c1 | C#Cc1cccc(O[CH]F)c1 + [H] | 419 |

**Hydrolysis of the C(=O)-O bond with O**

| substituent | molecule | product | reaction enthalpy (kJ/mol) |
| --- | --- | --- | --- |
| nitro | C=CC(OC(=O)CCCO)[N+](=O)[O-] | C=CC(O)[N+](=O)[O-] + O=C(O)CCCO | -1 |
| 2-oxopropyl | C=CC(CC(C)=O)OC(=O)CCCO | C=CC(O)CC(C)=O + O=C(O)CCCO | 2 |
| formyl | C=CC(C=O)OC(=O)CCCO | C=CC(O)C=O + O=C(O)CCCO | 5 |
| H | C=CCOC(=O)CCCO | C=CCO + O=C(O)CCCO | 16 |
| cyclopropyl | C=CC(OC(=O)CCCO)C1CC1 | C=CC(O)C1CC1 + O=C(O)CCCO | 16 |
| 4-chlorophenyl | C=CC(OC(=O)CCCO)c1ccc(Cl)cc1 | C=CC(O)c1ccc(Cl)cc1 + O=C(O)CCCO | 17 |
| dimethylamino | C=CC(OC(=O)CCCO)N(C)C | C=CC(O)N(C)C + O=C(O)CCCO | 19 |